# Calculated bond strengths (gas phase, 298.15 K, ±0.02 eV)

## COC(=O)c1ccccc1Br

| bond | radicals formed | bond dissociation enthalpy (eV) |
| --- | --- | --- |
| C-Br | COC(=O)c1[c]cccc1 + [Br] | 3.362 |
| C-O | [CH3] + [O]C(=O)c1ccccc1Br | 3.701 |
| C-O | C[O] + O=[C]c1ccccc1Br | 4.218 |
| C-H | [CH2]OC(=O)c1ccccc1Br + [H] | 4.311 |
| C-C | CO[C]=O + Brc1[c]cccc1 | 4.489 |
| C-H | COC(=O)c1cc[c]cc1Br + [H] | 4.898 |
| C-H | COC(=O)c1[c]cccc1Br + [H] | 4.910 |
| C-H | COC(=O)c1c[c]ccc1Br + [H] | 4.923 |
| C-H | COC(=O)c1ccc[c]c1Br + [H] | 4.938 |

## OC(Br)CCl

| bond | radicals formed | bond dissociation enthalpy (eV) |
| --- | --- | --- |
| C-Br | O[CH]CCl + [Br] | 2.883 |
| C-Cl | [CH2]C(O)Br + [Cl] | 3.537 |
| C-C | O[CH]Br + [CH2]Cl | 3.734 |
| C-O | [OH] + ClC[CH]Br | 4.151 |
| C-H | OC(Br)[CH]Cl + [H] | 4.173 |
| C-H | O[C](Br)CCl + [H] | 4.207 |
| O-H | [O]C(Br)CCl + [H] | 4.664 |

## CC(=O)COC(=O)C(O)C=O

| bond | radicals formed | bond dissociation enthalpy (eV) |
| --- | --- | --- |
| C-C | CC(=O)COC(=O)[CH]O + [CH]=O | 2.900 |
| C-C | CC(=O)CO[C]=O + O=C[CH]O | 3.134 |
| C-H | CC(=O)COC(=O)[C](O)C=O + [H] | 3.337 |
| C-C | C[C]=O + [CH2]OC(=O)C(O)C=O | 3.605 |
| C-O | [CH2]C(C)=O + [O]C(=O)C(O)C=O | 3.674 |
| C-O | CC(=O)COC(=O)[CH]C=O + [OH] | 3.727 |
| C-C | [CH3] + O=[C]COC(=O)C(O)C=O | 3.757 |
| C-H | CC(=O)COC(=O)C(O)[C]=O + [H] | 3.978 |
| C-H | CC(=O)[CH]OC(=O)C(O)C=O + [H] | 4.014 |
| C-H | [CH2]C(=O)COC(=O)C(O)C=O + [H] | 4.203 |
| C-O | CC(=O)C[O] + O=[C]C(O)C=O | 4.312 |
| O-H | CC(=O)COC(=O)C([O])C=O + [H] | 4.812 |

## C#CCOP(=O)(O)OP(=O)(O)O

| bond | radicals formed | bond dissociation enthalpy (eV) |
| --- | --- | --- |
| C-O | C#C[CH2] + [O]P(=O)(O)OP(=O)(O)O | 3.593 |
| C-H | C#C[CH]OP(=O)(O)OP(=O)(O)O + [H] | 3.872 |
| O-P | C#CC[O] + O=[P](O)OP(=O)(O)O | 5.073 |
| O-H | C#CCOP(=O)(O)OP([O])(=O)O + [H] | 5.190 |
| O-H | C#CCOP([O])(=O)OP(=O)(O)O + [H] | 5.330 |
| O-P | C#CCO[P](=O)O + [O]P(=O)(O)O | 5.373 |
| O-P | C#CCOP([O])(=O)O + O=[P](O)O | 5.386 |
| C-C | [C]#C + [CH2]OP(=O)(O)OP(=O)(O)O | 5.434 |
| O-P | C#CCOP(=O)(O)O[P](=O)O + [OH] | 5.486 |
| O-P | C#CCO[P](=O)OP(=O)(O)O + [OH] | 5.563 |
| C-H | [C]#CCOP(=O)(O)OP(=O)(O)O + [H] | 5.818 |

## O=CC1CC(C(=O)O)C1

| bond | radicals formed | bond dissociation enthalpy (eV) |
| --- | --- | --- |
| C-C | [CH]=O + O=C(O)C1C[CH]C1 | 3.651 |
| C-H | O=[C]C1CC(C(=O)O)C1 + [H] | 3.874 |
| C-H | O=C[C]1CC(C(=O)O)C1 + [H] | 3.911 |
| C-C | O=CC1C[CH]C1 + O=[C]O | 4.042 |
| C-H | O=CC1C[C](C(=O)O)C1 + [H] | 4.043 |
| C-H | O=CC1[CH]C(C(=O)O)C1 + [H] | 4.384 |
| C-O | O=[C]C1CC(C=O)C1 + [OH] | 4.735 |
| O-H | [O]C(=O)C1CC(C=O)C1 + [H] | 4.758 |

## COC(=O)CNC(=O)C(N)N

| bond | radicals formed | bond dissociation enthalpy (eV) |
| --- | --- | --- |
| C-N | COC(=O)CNC(=O)[CH]N + [NH2] | 3.363 |
| C-H | COC(=O)CNC(=O)[C](N)N + [H] | 3.534 |
| C-C | COC(=O)CN[C]=O + N[CH]N | 3.623 |
| C-H | COC(=O)[CH]NC(=O)C(N)N + [H] | 3.644 |
| C-C | CO[C]=O + [CH2]NC(=O)C(N)N | 3.736 |
| C-O | [CH3] + NC(N)C(=O)NCC([O])=O | 3.862 |
| C-N | [CH2]C(=O)OC + [NH]C(=O)C(N)N | 4.131 |
| C-N | COC(=O)C[NH] + NC(N)[C]=O | 4.324 |
| C-H | [CH2]OC(=O)CNC(=O)C(N)N + [H] | 4.349 |
| N-H | COC(=O)CNC(=O)C([NH])N + [H] | 4.363 |
| C-O | C[O] + NC(N)C(=O)NC[C]=O | 4.423 |
| N-H | COC(=O)C[N]C(=O)C(N)N + [H] | 4.800 |

## C#CCC=COCBr

| bond | radicals formed | bond dissociation enthalpy (eV) |
| --- | --- | --- |
| C-O | C#CCC=C[O] + [CH2]Br | 2.690 |
| C-Br | C#CCC=CO[CH2] + [Br] | 2.981 |
| C-H | C#C[CH]C=COCBr + [H] | 3.382 |
| C-C | C#C[CH2] + [CH]=COCBr | 3.914 |
| C-H | C#CCC=CO[CH]Br + [H] | 4.236 |
| C-O | [CH]=CCC#C + [O]CBr | 4.291 |
| C-C | [C]#C + [CH2]C=COCBr | 4.714 |
| C-H | C#CCC=[C]OCBr + [H] | 4.787 |
| C-H | C#CC[C]=COCBr + [H] | 4.807 |
| C-H | [C]#CCC=COCBr + [H] | 5.788 |

## CC(C)C(CO)NC(=O)c1ccccc1

| bond | radicals formed | bond dissociation enthalpy (eV) |
| --- | --- | --- |
| C-C | C[CH]C + O=C(N[CH]CO)c1ccccc1 | 3.536 |
| C-C | CC(C)[CH]NC(=O)c1ccccc1 + [CH2]O | 3.553 |
| C-C | [CH3] + C[CH]C(CO)NC(=O)c1ccccc1 | 3.869 |
| C-H | CC(C)[C](CO)NC(=O)c1ccccc1 + [H] | 4.018 |
| C-H | CC(C)C([CH]O)NC(=O)c1ccccc1 + [H] | 4.056 |
| C-O | [CH2]C(NC(=O)c1ccccc1)C(C)C + [OH] | 4.168 |
| C-N | CC(C)[CH]CO + [NH]C(=O)c1ccccc1 | 4.213 |
| C-H | C[C](C)C(CO)NC(=O)c1ccccc1 + [H] | 4.219 |
| C-N | CC(C)C([NH])CO + O=[C]c1ccccc1 | 4.230 |
| C-H | [CH2]C(C)C(CO)NC(=O)c1ccccc1 + [H] | 4.400 |
| C-C | CC(C)C(CO)N[C]=O + [c]1ccccc1 | 4.441 |
| N-H | CC(C)C(CO)[N]C(=O)c1ccccc1 + [H] | 4.593 |
| O-H | CC(C)C(C[O])NC(=O)c1ccccc1 + [H] | 4.596 |
| C-H | CC(C)C(CO)NC(=O)c1[c]cccc1 + [H] | 4.787 |
| C-H | CC(C)C(CO)NC(=O)c1cc[c]cc1 + [H] | 4.896 |
| C-H | CC(C)C(CO)NC(=O)c1c[c]ccc1 + [H] | 4.935 |